Calculated positions (Å), relaxed positions (Å), forces (kcal/mol/Å, ±0.2) and work on the way back, half of force times distance (kcal/mol), distorted molecules. Atoms in the order of the SMILES, hydrogens last

# C[Si](C)(C)C(=O)CCC(=O)Br

atom x y z x0 y0 z0 Fx Fy Fz work
C1 -1.988 -0.264 -1.475 -1.858 -0.209 -1.516 101.7 -6.3 -110.9 8.7
Si2 -0.643 0.889 -0.887 -0.677 0.998 -0.728 -93.8 44.7 129.5 14.3
C3 -1.665 2.572 -0.026 -1.562 2.473 -0.024 14.5 -301.7 159.0 15.8
C4 0.585 1.630 -1.895 0.668 1.496 -1.923 19.4 -137.2 -66.2 10.9
C5 0.082 -0.040 0.754 0.098 0.047 0.754 18.6 -13.5 -8.6 -0.4
O6 -0.450 -0.028 1.854 -0.516 -0.004 1.809 7.3 3.6 -22.8 0.3
C7 1.419 -0.848 0.492 1.428 -0.680 0.618 38.4 131.2 195.5 23.5
C8 1.808 -1.883 1.762 1.672 -1.650 1.758 -494.9 166.2 -62.3 53.1
C9 0.775 -2.845 1.631 0.725 -2.814 1.684 -11.2 -51.4 13.0 -0.2
O10 -0.117 -2.874 0.866 -0.042 -3.065 0.821 -8.5 -15.3 0.6 1.1
Br11 0.975 -4.090 3.188 0.903 -4.010 3.230 -8.4 -5.8 -6.8 -0.1
H12 -2.703 -0.664 -0.888 -2.611 -0.528 -0.796 -46.1 -21.6 56.3 -1.0
H13 -2.483 0.243 -2.363 -2.370 0.247 -2.366 13.6 -21.1 17.5 0.7
H14 -1.285 -1.206 -1.863 -1.340 -1.099 -1.873 -47.8 46.7 11.1 3.8
H15 -2.229 2.258 0.872 -2.223 2.159 0.784 12.5 8.7 -11.1 0.1
H16 -1.033 3.203 0.062 -0.858 3.200 0.382 181.9 182.1 44.5 22.8
H17 -2.187 2.781 -0.708 -2.161 2.971 -0.787 -184.7 70.1 -218.7 12.9
H18 1.123 0.479 -2.216 1.204 0.626 -2.308 -23.0 71.6 6.9 4.0
H19 1.347 2.097 -1.439 1.395 2.160 -1.454 55.7 42.8 39.7 2.4
H20 0.282 2.056 -2.801 0.243 2.023 -2.779 -8.7 15.6 -28.4 -0.4
H21 2.234 0.218 0.608 2.215 0.080 0.590 -46.4 -76.1 -16.6 5.8
H22 1.342 -1.154 -0.420 1.457 -1.189 -0.348 9.5 -55.9 -125.7 -3.0
H23 2.609 -1.995 1.701 2.683 -2.058 1.744 496.4 -98.4 -23.0 21.0
H24 1.465 -1.355 2.609 1.527 -1.173 2.726 4.0 21.1 27.5 3.7

Sum of the work: 199.9 kcal/mol. Energy above the relaxed shape: 199.7 kcal/mol

# COC(=O)CO/C=C/SC

atom x y z x0 y0 z0 Fx Fy Fz work
C1 1.443 -0.500 2.234 1.424 -0.628 2.232 -121.7 -122.5 9.5 9.0
O2 1.205 0.493 1.345 1.169 0.493 1.375 -56.5 36.0 100.5 2.5
C3 1.728 0.348 0.256 1.741 0.406 0.176 137.8 -47.8 -179.0 6.7
O4 2.560 -0.572 -0.136 2.455 -0.495 -0.179 -82.4 76.8 42.7 6.4
C5 1.519 1.576 -0.661 1.440 1.609 -0.700 -70.3 -31.4 -14.9 2.5
O6 0.220 2.251 -0.438 0.213 2.240 -0.423 71.3 17.2 18.3 -0.2
C7 -0.845 1.586 -0.759 -0.898 1.533 -0.739 -34.1 -96.0 -33.7 3.1
C8 -0.907 0.315 -1.342 -0.959 0.320 -1.301 -223.0 169.7 71.5 7.7
S9 -2.533 -0.388 -1.769 -2.520 -0.354 -1.731 41.7 6.1 10.2 0.6
C10 -2.482 -1.790 -0.597 -2.567 -1.761 -0.600 -88.0 28.5 26.8 4.1
H11 2.370 -0.741 2.470 2.492 -0.738 2.399 105.1 -8.1 8.3 6.1
H12 0.971 -1.546 1.832 1.036 -1.537 1.781 28.1 53.7 9.8 0.9
H13 0.904 -0.465 3.160 0.909 -0.407 3.159 -12.0 30.6 6.4 0.9
H14 2.241 2.303 -0.423 2.212 2.354 -0.517 21.6 18.2 -1.6 0.2
H15 1.465 1.225 -1.708 1.500 1.283 -1.739 17.3 7.6 11.5 0.3
H16 -1.744 2.050 -0.447 -1.793 2.085 -0.490 -16.7 15.0 1.4 0.6
H17 -0.134 -0.108 -1.538 -0.078 -0.256 -1.556 203.3 -127.1 -61.3 15.6
H18 -1.606 -2.411 -0.783 -1.716 -2.417 -0.771 -6.8 0.2 12.7 0.4
H19 -2.704 -1.280 0.465 -2.575 -1.420 0.432 30.0 -37.0 -47.6 5.3
H20 -3.528 -2.302 -0.820 -3.484 -2.309 -0.810 55.2 10.2 8.2 1.2

Sum of the work: 74.1 kcal/mol. Energy above the relaxed shape: 71.0 kcal/mol